Calculated geometry (gas phase, Å, at the energy minimum)

27
C9H16OS
H -1.343 -0.802 2.186
H -3.256 0.149 0.897
H 0.853 -1.953 1.062
C 0.224 0.121 1.027
H 0.248 0.048 -2.412
C 0.658 -0.329 -1.476
C -2.264 0.594 0.808
H -0.562 2.563 -0.013
C 2.660 -1.438 -0.853
H 2.112 -2.382 -0.763
C -1.197 -0.432 1.168
H 3.655 -1.629 -1.247
C 1.210 -0.984 1.422
H 1.416 1.263 -0.335
C 0.472 0.717 -0.367
H -2.223 1.427 1.516
S 2.906 -0.804 0.828
H -2.780 1.872 -0.858
H 0.149 -1.274 -1.247
C -0.633 1.721 -0.708
H -0.459 2.124 -1.708
H -1.304 -1.299 0.507
H 1.269 -1.058 2.508
C -2.031 1.123 -0.601
O 2.027 -0.588 -1.763
H -2.143 0.304 -1.319
H 0.336 0.946 1.738
SMILES: C1CC[C@@H]2COCSC[C@@H]2C1

27
C9H16S2
C -0.373 -0.964 -2.139
C -1.353 -0.164 -1.278
S 1.292 2.138 1.982
S 0.596 1.734 -0.939
H -2.022 -0.850 -0.753
H 1.651 -1.012 -1.393
H -1.038 1.751 2.323
H 1.620 3.572 0.136
C 0.816 2.897 0.421
C 0.493 -2.098 0.027
H 1.064 -2.541 -2.000
H -0.009 0.591 3.161
H 1.189 -2.897 0.289
H -0.098 3.476 0.555
H 0.754 -1.410 2.046
C -0.426 0.074 1.100
H -1.548 1.511 0.017
H 0.048 -0.307 -2.903
H -0.509 -2.530 0.111
C 0.779 -1.668 -1.411
H -0.967 -1.706 -2.677
H -1.353 -0.440 1.388
H -1.981 0.423 -1.951
C 0.680 -0.974 1.045
C -0.170 1.098 2.210
C -0.771 0.776 -0.221
H 1.634 -0.480 0.852
SMILES: C1CC[C@H]2CSCS[C@H]2CC1

26
C8H15NOS
H 1.429 -1.835 -2.113
S -0.757 -1.399 -3.014
N -1.972 -0.987 -1.868
H 1.753 2.069 2.127
C -1.334 -0.520 -0.613
H 2.433 -0.236 1.926
H -0.201 3.047 1.343
H 0.188 -2.820 -1.302
C -1.714 0.927 -0.362
H 1.540 -1.864 0.539
H -1.732 -1.117 0.211
H 0.481 1.012 2.706
C -0.004 2.056 0.928
C 0.885 -0.998 0.660
H 2.367 0.522 0.354
H -1.332 1.556 -1.173
H 0.624 0.176 -1.131
H -2.800 1.018 -0.347
C 0.415 -1.835 -1.718
C 0.194 -0.727 -0.689
C 1.744 0.158 1.177
H 0.384 2.196 -0.085
H 0.146 -1.273 1.415
C 1.007 1.338 1.806
H -2.506 -1.823 -1.676
O -1.239 1.357 0.897
SMILES: C1CC[C@H]2CSN[C@@H]2COC1

23
C7H13NS2
C 0.561 -1.843 -0.274
C -0.762 -0.360 1.223
H 1.640 0.574 -1.506
H 0.469 0.566 -2.804
N -0.675 -1.551 0.444
H 0.639 -2.927 -0.354
H -0.246 2.109 -1.104
C -0.025 0.830 0.614
S -0.434 1.530 3.248
H 1.343 -1.684 -2.264
H -1.377 0.765 -1.073
H 1.448 -1.506 0.273
C -0.319 2.045 1.483
C -0.340 1.047 -0.869
H -1.281 2.486 1.225
H 0.459 2.798 1.377
C 0.524 -1.254 -1.682
S -0.031 -0.479 2.923
H 1.043 0.622 0.707
H -0.408 -1.585 -2.143
H -1.039 -2.348 0.940
H -1.812 -0.103 1.381
C 0.623 0.268 -1.765
SMILES: C1CC[C@H]2CSS[C@@H]2NC1